Bonds broken and formed (calculated, gas phase, 298.15 K, bond dissociation enthalpies in kJ/mol, ±3 kJ/mol):

CSc1ccc2ccc(C(C)=O)cc2n1 + C -> CSC + CC(=O)c1ccc2cccnc2c1
Broken: S-C in CSc1ccc2ccc(C(C)=O)cc2n1 355.4, C-H in C 438.0
Formed: S-C in CSC 304.5, C-H in CC(=O)c1ccc2cccnc2c1 445.5
ΔH = 793.4 - 750.0 = 43.4 kJ/mol

CSc1ccc2ccc(C(F)(F)F)nc2c1 + Cl -> FC(F)(F)c1ccc2ccc(SCCl)cc2n1 + [H][H]
Broken: C-H in CSc1ccc2ccc(C(F)(F)F)nc2c1 397.0, Cl-H in Cl 431.1
Formed: C-Cl in FC(F)(F)c1ccc2ccc(SCCl)cc2n1 310.8, H-H in [H][H] 435.4
ΔH = 828.1 - 746.2 = 81.9 kJ/mol

CSc1ccc2ccc(C(N)=O)cc2n1 + [H][H] -> NC=O + CSc1ccc2ccccc2n1
Broken: C-C in CSc1ccc2ccc(C(N)=O)cc2n1 421.4, H-H in [H][H] 435.4
Formed: C-H in NC=O 392.6, C-H in CSc1ccc2ccccc2n1 471.4
ΔH = 856.8 - 864.0 = -7.2 kJ/mol